# Computed effects of one substituent (isolated molecules, 298.15 K, from a machine-learned potential, ±0.03 eV)

## Bond dissociation enthalpy

substituent	molecule	product	bond dissociation enthalpy (eV)
isopropyl	CC(C)C(NC(=O)c1ccccc1)C(C)(C)C	CC(C)C(NC(=O)c1[c]cccc1)C(C)(C)C + [H]	4.789
ethyl	CCC(NC(=O)c1ccccc1)C(C)(C)C	CCC(NC(=O)c1[c]cccc1)C(C)(C)C + [H]	4.789
acetamido	CC(=O)NC(NC(=O)c1ccccc1)C(C)(C)C	CC(=O)NC(NC(=O)c1[c]cccc1)C(C)(C)C + [H]	4.791
dimethylamino	CN(C)C(NC(=O)c1ccccc1)C(C)(C)C	CN(C)C(NC(=O)c1[c]cccc1)C(C)(C)C + [H]	4.792
fluoro	CC(C)(C)C(F)NC(=O)c1ccccc1	CC(C)(C)C(F)NC(=O)c1[c]cccc1 + [H]	4.798
cyano	CC(C)(C)C(C#N)NC(=O)c1ccccc1	CC(C)(C)C(C#N)NC(=O)c1[c]cccc1 + [H]	4.800
chloro	CC(C)(C)C(Cl)NC(=O)c1ccccc1	CC(C)(C)C(Cl)NC(=O)c1[c]cccc1 + [H]	4.801
mercapto	CC(C)(C)C(S)NC(=O)c1ccccc1	CC(C)(C)C(S)NC(=O)c1[c]cccc1 + [H]	4.806
carbamoyl	CC(C)(C)C(NC(=O)c1ccccc1)C(N)=O	CC(C)(C)C(NC(=O)c1[c]cccc1)C(N)=O + [H]	4.810
methyl	CC(NC(=O)c1ccccc1)C(C)(C)C	CC(NC(=O)c1[c]cccc1)C(C)(C)C + [H]	4.815
formyl	CC(C)(C)C(C=O)NC(=O)c1ccccc1	CC(C)(C)C(C=O)NC(=O)c1[c]cccc1 + [H]	4.822
aminomethyl	CC(C)(C)C(CN)NC(=O)c1ccccc1	CC(C)(C)C(CN)NC(=O)c1[c]cccc1 + [H]	4.882

## Loss of water

substituent	molecule	product	reaction enthalpy (eV)
trimethylsilyl	CC(=O)NC(O)(O)C[Si](C)(C)C	CC(=O)NC(O)=C[Si](C)(C)C + O	0.572
4-aminophenyl	CC(=O)NC(O)(O)Cc1ccc(N)cc1	CC(=O)NC(O)=Cc1ccc(N)cc1 + O	0.671
methylthio	CSCC(O)(O)NC(C)=O	CSC=C(O)NC(C)=O + O	0.736
2-oxopropyl	CC(=O)CCC(O)(O)NC(C)=O	CC(=O)CC=C(O)NC(C)=O + O	0.754
H	CC(=O)NC(C)(O)O	C=C(O)NC(C)=O + O	0.778
propargyl	C#CCCC(O)(O)NC(C)=O	C#CCC=C(O)NC(C)=O + O	0.828